## Enthalpies of isomers (computed, isolated molecules, 298.15 K)

### C9H15NO2 (±0.2 kcal/mol)

isomer: enthalpy above the lowest of these (kcal/mol)
CN(C)[C@H]1C[C@@H](C2CC2)C(=O)O1: 0.2
CN(C)[C@H]1C[C@H](C2CC2)C(=O)O1: 0.0

### C11H11NO2Si (±0.2 kcal/mol)

N#Cc1ccc([C@H](O)/C=C\C(=O)[SiH3])cc1: 0.8
N#Cc1ccc([C@H](O)/C=C/C(=O)[SiH3])cc1: 0.0

### C11H12N2O2S (±0.7 kcal/mol)

C(#C[C@@H]1CCCN1)[C@H]1OCc2cnoc2S1: 98.5
C#Cc1sc(C(N)=O)c2c1CC[C@H](NO)C2: 58.0
c1ncc2conc2c1C[C@H]1COCSC1: 54.8
C#CNS(=O)(=O)[C@H]1CCCc2cccnc21: 48.6
CC(=O)Nc1sccc1COc1cc[nH]c1: 14.5
CS(=O)(=O)c1nc[nH]c1Cc1ccccc1: 8.1
CC(=O)Nc1cocc1[C@H](C)c1cscn1: 5.8
Cc1nc2cccc(N)c2cc1S(C)(=O)=O: 0.0

### C7H11NO3 (±0.2 kcal/mol)

NC(=O)[C@H]1CC[C@H](CO)C1=O: 0.0
NC(=O)[C@H]1CC[C@@H](CO)C1=O: 0.0

### C8H10N2O (±0.2 kcal/mol)

N#C[C@H]1CCC=C[C@H]1C(N)=O: 0.8
N#C[C@H]1CCC=C[C@@H]1C(N)=O: 0.0

### C6H9Cl (±0.3 kcal/mol)

CC(C)C#CCCl: 33.1
C#CC[C@H](Cl)CC: 31.1
C#CCC[C@H](C)Cl: 30.2
Cl[C@H]1CC=CCC1: 0.0